Calculated acidities (gas phase, 298.15 K, ±2 kJ/mol):

**C=CC(SC=CC(F)(F)F)S(C)(=O)=O**

| ion formed | atom | deprotonation enthalpy (kJ/mol) |
| --- | --- | --- |
| C=C[C-](SC=CC(F)(F)F)S(C)(=O)=O | C | 1391 |
| C=CC(SC=CC(F)(F)F)S([CH2-])(=O)=O | C | 1473 |

**C=CC(SC=CC)B(O)O**

| ion formed | atom | deprotonation enthalpy (kJ/mol) |
| --- | --- | --- |
| C=CC(SC=CC)B([O-])O | O | 1477 |

**C=CC(SC=CCC(=O)O)C(=C)C**

| ion formed | atom | deprotonation enthalpy (kJ/mol) |
| --- | --- | --- |
| C=CC(SC=CCC(=O)[O-])C(=C)C | O | 1422 |
| C=CC(SC=C[CH-]C(=O)O)C(=C)C | C | 1440 |

**C=CC(SC=CCC(=O)O)C(F)(F)F**

| ion formed | atom | deprotonation enthalpy (kJ/mol) |
| --- | --- | --- |
| C=CC(SC=CCC(=O)[O-])C(F)(F)F | O | 1384 |
| C=CC(SC=C[CH-]C(=O)O)C(F)(F)F | C | 1422 |

**C=CC(SC=CCCO)C(=O)O**

| ion formed | atom | deprotonation enthalpy (kJ/mol) |
| --- | --- | --- |
| C=CC(SC=CCCO)C(=O)[O-] | O | 1377 |
| C=C[C-](SC=CCCO)C(=O)O | C | 1439 |

**C=CC(SC=CCO)C1CO1**

| ion formed | atom | deprotonation enthalpy (kJ/mol) |
| --- | --- | --- |
| C=CC(SC=CC[O-])C1CO1 | O | 1523 |